# Calculated geometry (isolated molecules, Å, at the energy minimum)

## CO[C@](O)(CC=O)CC(=O)O, C6H10O5

Rotational constants (GHz): 1.490, 0.817, 0.666

21
C6H10O5
C 0.8987 -0.1378 -2.1102
O 0.8414 0.1026 -0.7134
C -0.3571 -0.3025 -0.0771
O -0.6611 -1.6377 -0.3301
C -1.5584 0.5096 -0.5667
C -1.2574 1.9836 -0.5601
O -1.6079 2.7292 0.3232
C -0.0880 -0.0493 1.4051
C 1.0666 -0.8804 1.8891
O 1.2590 -2.0364 1.5888
O 1.8663 -0.2174 2.7308
H 0.2483 0.5445 -2.6625
H 1.9273 0.0424 -2.4052
H 0.6228 -1.1645 -2.3431
H -0.0235 -2.1675 0.1732
H -1.7967 0.1778 -1.5775
H -2.4091 0.3087 0.0801
H -0.6693 2.3675 -1.4102
H -0.9690 -0.3394 1.9782
H 0.1094 1.0031 1.5866
H 2.5578 -0.8360 3.0011

## CO[C@](O)(CC=O)c1ccc(N)cc1, C10H13NO3

Rotational constants (GHz): 1.593, 0.376, 0.362

27
C10H13NO3
C -1.0142 2.3838 -1.0265
O -1.7000 1.3603 -0.3205
C -1.2161 0.0546 -0.5732
O -1.2466 -0.2557 -1.9359
C -2.1696 -0.8423 0.2201
C -3.5969 -0.7883 -0.2567
O -3.9285 -0.5694 -1.4008
C 0.2056 -0.1172 -0.0785
C 1.1411 -0.8681 -0.7828
C 2.4245 -1.0522 -0.2838
C 2.8015 -0.4885 0.9352
N 4.1084 -0.6204 1.4088
C 1.8638 0.2691 1.6413
C 0.5839 0.4466 1.1388
H 0.0409 2.4165 -0.7497
H -1.4926 3.3164 -0.7436
H -1.0962 2.2391 -2.1024
H -2.1833 -0.3022 -2.1762
H -1.8343 -1.8796 0.1365
H -2.1320 -0.5743 1.2755
H -4.3693 -0.9964 0.5019
H 0.8623 -1.3043 -1.7304
H 3.1436 -1.6331 -0.8472
H 4.1981 -0.5288 2.4068
H 4.5901 -1.4370 1.0717
H 2.1446 0.7251 2.5820
H -0.1289 1.0461 1.6897

## CO[C@](O)(CC=O)c1ccccc1, C10H12O3

Rotational constants (GHz): 1.617, 0.513, 0.489

25
C10H12O3
C -1.8640 0.3647 -1.6943
O -0.4821 0.0503 -1.7920
C 0.3039 0.5428 -0.7246
O 0.1855 1.9279 -0.5872
C 1.7295 0.1428 -1.1090
C 2.2322 0.8108 -2.3617
O 1.8606 1.8929 -2.7582
C -0.0858 -0.1005 0.5941
C -0.1355 0.6367 1.7728
C -0.4594 0.0113 2.9738
C -0.7327 -1.3506 3.0040
C -0.6834 -2.0903 1.8259
C -0.3604 -1.4675 0.6272
H -2.3177 -0.1156 -0.8257
H -2.0157 1.4404 -1.6287
H -2.3233 -0.0166 -2.6008
H 0.5911 2.3072 -1.3805
H 2.4105 0.4144 -0.2976
H 1.7885 -0.9383 -1.2313
H 3.0138 0.2673 -2.9173
H 0.0705 1.6958 1.7416
H -0.5004 0.5913 3.8851
H -0.9867 -1.8333 3.9371
H -0.9008 -3.1490 1.8410
H -0.3381 -2.0348 -0.2938

## CO[C@](O)(CCC#N)C(C)=O, C7H11NO3

Rotational constants (GHz): 1.829, 0.630, 0.579

22
C7H11NO3
C 1.0268 1.1748 -1.9159
O 0.6350 0.0638 -1.1208
C 0.1461 0.4078 0.1570
O 1.0366 1.2092 0.8587
C -0.0628 -0.9066 0.8914
C 1.2799 -1.5864 1.1578
C 1.0950 -2.8611 1.8483
N 0.9183 -3.8656 2.3926
C -1.1797 1.1831 -0.0182
C -2.3148 0.4890 -0.7048
O -1.2429 2.3260 0.3810
H 1.3683 0.7645 -2.8603
H 0.1887 1.8519 -2.1023
H 1.8340 1.7275 -1.4397
H 0.6091 2.0748 0.9444
H -0.6949 -1.5593 0.2914
H -0.5715 -0.7051 1.8345
H 1.7970 -1.7672 0.2176
H 1.9098 -0.9415 1.7670
H -2.7507 -0.2413 -0.0218
H -3.0729 1.2144 -0.9811
H -1.9544 -0.0528 -1.5769